Proton affinities of CC(=O)ON1CCC(F)CC1 (computed, gas phase, 298.15 K, ±0.5 kcal/mol)

ion formed: atom | proton affinity (kcal/mol)
CC(=O)O[NH+]1CCC(F)CC1: N | 222.9
CC(=O)[OH+]N1CCC(F)CC1: O | 185.3